## Interaction energies (computed, isolated molecules, molecules kept rigid in the shapes that they have in contact, zero with the same shapes far apart, ±0.004 eV)

### C#C/C=C/N and S, C···S

distance (Å): interaction energy (eV)
3.40: -0.088
3.60: -0.135
3.80: -0.146
4.00: -0.140
4.20: -0.125
4.50: -0.100
4.80: -0.076
5.30: -0.048
5.80: -0.030
6.80: -0.013
7.80: -0.006
9.80: -0.002

### O=S(=O)(O)CCl and Nc1ccccc1, S···C

3.35: -0.178
3.55: -0.323
3.75: -0.357
3.95: -0.339
4.15: -0.300
4.45: -0.234
4.75: -0.178
5.25: -0.112
5.75: -0.073
6.75: -0.034
7.75: -0.017
9.75: -0.006

### CCC(C)=S and Nc1ccccc1, S···N

3.00: -0.133
3.20: -0.250
3.40: -0.277
3.60: -0.262
3.80: -0.232
4.10: -0.181
4.40: -0.137
4.90: -0.086
5.40: -0.054
6.40: -0.024
7.40: -0.014
9.40: -0.005

### C=C[C@@H]1C[C@@H]1S and c1cnc[nH]1, S···N

3.00: -0.121
3.20: -0.210
3.40: -0.231
3.60: -0.219
3.80: -0.195
4.10: -0.154
4.40: -0.118
4.90: -0.075
5.40: -0.048
6.40: -0.022
7.40: -0.012
9.40: -0.004